**Vibrations of C1CCC(CS[C@H]2COCCC[C@@H]3NCC[C@H]32)CC1, C16H29NOS (computed, gas phase, harmonic)**

Harmonic vibrations (cm^-1): 16, 32, 44, 74, 93, 119, 123, 132, 193, 208, 225, 236, 249, 260, 300, 310, 330, 343, 354, 397, 424, 434, 443, 448, 471, 539, 549, 559, 599, 634, 693, 758, 785, 792, 801, 820, 840, 862, 873, 887, 908, 912, 923, 931, 943, 948, 968, 983, 986, 1031, 1039, 1046, 1053, 1070, 1087, 1089, 1099, 1104, 1115, 1126, 1127, 1138, 1147, 1159, 1175, 1194, 1206, 1217, 1220, 1240, 1252, 1264, 1273, 1281, 1290, 1294, 1301, 1304, 1312, 1320, 1332, 1339, 1342, 1349, 1352, 1363, 1373, 1383, 1386, 1388, 1390, 1402, 1402, 1405, 1412, 1418, 1450, 1464, 1484, 1485, 1488, 1489, 1491, 1492, 1498, 1510, 1510, 1521, 1524, 2908, 2975, 2990, 2992, 3001, 3008, 3015, 3017, 3022, 3024, 3025, 3034, 3034, 3053, 3060, 3061, 3064, 3072, 3073, 3074, 3075, 3079, 3082, 3087, 3091, 3091, 3098, 3115, 3526
Zero-point energy: 275.2 kcal/mol
Entropy at 298.15 K (vibrations below 60 cm^-1 counted as 60): 575.1 J/(mol K)
Rotational constants (GHz): 0.651, 0.181, 0.158